## Conformers, computed (gas phase, atoms numbered as in the SMILES, hydrogens last, from a machine-learned potential, ±0.4 kJ/mol)

### N#C[C@H]1CC[C@]2(/C=N\O)[C@@H](COc3ccccc3)CCS[C@@H]12

conformer,shape,ΔE (kJ/mol)
1,C5-C6-C7-N8 -48°; C7-N8-O9-H29 178°; C6-C10-C11-O12 -169°; C10-C11-O12-C13 -180°; C11-O12-C13-C14 2°; C5 on C6 equatorial; C7 on C6 axial; C11 on C10 equatorial; C3 on C22 equatorial,0.0
2,C5-C6-C7-N8 -47°; C7-N8-O9-H29 180°; C6-C10-C11-O12 -67°; C10-C11-O12-C13 170°; C11-O12-C13-C14 -174°; C5 on C6 equatorial; C7 on C6 axial; C11 on C10 equatorial; C3 on C22 equatorial,1.1
3,C5-C6-C7-N8 -48°; C7-N8-O9-H29 179°; C6-C10-C11-O12 -171°; C10-C11-O12-C13 78°; C11-O12-C13-C14 7°; C5 on C6 equatorial; C7 on C6 axial; C11 on C10 equatorial; C3 on C22 equatorial,3.9

### N#C[C@H]1CC[C@@]2(/C=N/O)[C@@H](COc3ccccc3)CCS[C@H]12

conformer,shape,ΔE (kJ/mol)
1,C5-C6-C7-N8 25°; C7-N8-O9-H29 -180°; C6-C10-C11-O12 178°; C10-C11-O12-C13 179°; C11-O12-C13-C14 -179°; C5 on C6 equatorial; C7 on C6 axial; C11 on C10 axial; C3 on C22 equatorial,0.0
2,C5-C6-C7-N8 -90°; C7-N8-O9-H29 176°; C6-C10-C11-O12 61°; C10-C11-O12-C13 -178°; C11-O12-C13-C14 -4°; C5 on C6 equatorial; C7 on C6 axial; C11 on C10 axial; C3 on C22 equatorial,5.4
3,C5-C6-C7-N8 -88°; C7-N8-O9-H29 176°; C6-C10-C11-O12 178°; C10-C11-O12-C13 -178°; C11-O12-C13-C14 -2°; C5 on C6 equatorial; C7 on C6 axial; C11 on C10 axial; C3 on C22 equatorial,6.6
4,C5-C6-C7-N8 110°; C7-N8-O9-H29 -179°; C6-C10-C11-O12 62°; C10-C11-O12-C13 -178°; C11-O12-C13-C14 -5°,7.1
5,C5-C6-C7-N8 21°; C7-N8-O9-H29 180°; C6-C10-C11-O12 178°; C10-C11-O12-C13 -180°; C11-O12-C13-C14 -112°; C5 on C6 equatorial; C7 on C6 axial; C11 on C10 axial; C3 on C22 equatorial,9.4

### N#C[C@H]1CC[C@]2(CCO)OCC[C@H]2C1

conformer,shape,ΔE (kJ/mol)
1,C5-C6-C7-C8 -66°; C6-C7-C8-O9 -67°; C7-C8-O9-H24 48°; C2 on C3 equatorial; C7 on C6 axial; O10 on C6 equatorial; C12 on C13 equatorial; hydrogen bond O9-H···O10 1.95 Å,0.0
2,C5-C6-C7-C8 -59°; C6-C7-C8-O9 85°; C7-C8-O9-H24 -180°; C2 on C3 equatorial; C7 on C6 axial; O10 on C6 equatorial; C12 on C13 equatorial,8.8
3,C5-C6-C7-C8 -64°; C6-C7-C8-O9 -173°; C7-C8-O9-H24 179°; C2 on C3 equatorial; C7 on C6 axial; O10 on C6 equatorial; C12 on C13 equatorial,11.0
4,C5-C6-C7-C8 -80°; C6-C7-C8-O9 -93°; C7-C8-O9-H24 167°; C2 on C3 equatorial; C7 on C6 axial; O10 on C6 equatorial; C12 on C13 equatorial,16.2
5,C5-C6-C7-C8 -179°; C6-C7-C8-O9 -83°; C7-C8-O9-H24 -170°; C2 on C3 equatorial; C7 on C6 axial; O10 on C6 equatorial; C12 on C13 equatorial,19.7

### N#C[C@H]1CC[C@]2(CCO)OCC[C@@H]2C1

conformer,shape,ΔE (kJ/mol)
1,C5-C6-C7-C8 -61°; C6-C7-C8-O9 -65°; C7-C8-O9-H24 47°; C2 on C3 axial; C7 on C6 equatorial; O10 on C6 axial; C12 on C13 equatorial; hydrogen bond O9-H···O10 1.96 Å,0.0
2,C5-C6-C7-C8 -164°; C6-C7-C8-O9 75°; C7-C8-O9-H24 -53°; C2 on C3 equatorial; C7 on C6 axial; O10 on C6 equatorial; C12 on C13 axial; hydrogen bond O9-H···O10 1.98 Å,7.6
3,C5-C6-C7-C8 -100°; C6-C7-C8-O9 54°; C7-C8-O9-H24 -70°; C2 on C3 axial; C7 on C6 equatorial; O10 on C6 axial; C12 on C13 equatorial; hydrogen bond O9-H···O10 2.12 Å,8.8
4,C5-C6-C7-C8 76°; C6-C7-C8-O9 85°; C7-C8-O9-H24 -173°; C2 on C3 axial; C7 on C6 equatorial; O10 on C6 axial; C12 on C13 equatorial,9.4
5,C5-C6-C7-C8 -59°; C6-C7-C8-O9 -170°; C7-C8-O9-H24 -179°; C2 on C3 axial; C7 on C6 equatorial; O10 on C6 axial; C12 on C13 equatorial,11.6

### N#C[C@H]1CC[C@@]2(CCO)OCC[C@H]2C1

conformer,shape,ΔE (kJ/mol)
1,C5-C6-C7-C8 72°; C6-C7-C8-O9 73°; C7-C8-O9-H24 -51°; hydrogen bond O9-H···O10 1.96 Å,0.0
2,C5-C6-C7-C8 65°; C6-C7-C8-O9 69°; C7-C8-O9-H24 -43°; hydrogen bond O9-H···O10 1.94 Å,4.3
3,C5-C6-C7-C8 91°; C6-C7-C8-O9 -50°; C7-C8-O9-H24 73°; hydrogen bond O9-H···O10 2.20 Å,6.4
4,C5-C6-C7-C8 56°; C6-C7-C8-O9 172°; C7-C8-O9-H24 65°,6.9
5,C5-C6-C7-C8 176°; C6-C7-C8-O9 76°; C7-C8-O9-H24 176°,7.1

### N#C[C@H]1CC[C@@]2(CCO)OCC[C@@H]2C1

conformer,shape,ΔE (kJ/mol)
1,C5-C6-C7-C8 66°; C6-C7-C8-O9 67°; C7-C8-O9-H24 -48°; C2 on C3 axial; C7 on C6 axial; O10 on C6 equatorial; C12 on C13 equatorial; hydrogen bond O9-H···O10 1.94 Å,0.0
2,C5-C6-C7-C8 59°; C6-C7-C8-O9 -85°; C7-C8-O9-H24 178°; C2 on C3 axial; C7 on C6 axial; O10 on C6 equatorial; C12 on C13 equatorial,8.5
3,C5-C6-C7-C8 65°; C6-C7-C8-O9 174°; C7-C8-O9-H24 -177°; C2 on C3 axial; C7 on C6 axial; O10 on C6 equatorial; C12 on C13 equatorial,10.7
4,C5-C6-C7-C8 58°; C6-C7-C8-O9 -83°; C7-C8-O9-H24 -77°; C2 on C3 axial; C7 on C6 axial; O10 on C6 equatorial; C12 on C13 equatorial,12.8
5,C5-C6-C7-C8 67°; C6-C7-C8-O9 171°; C7-C8-O9-H24 66°; C2 on C3 axial; C7 on C6 axial; O10 on C6 equatorial; C12 on C13 equatorial,13.5